## Binding of pairs of molecules (computed, gas phase, best geometry found, against the relaxed molecules far apart, ±0.1 kcal/mol)

pair: energy gained on contact (kcal/mol), closest contact
C=NCC1CC1 with COC: 3.8, H···O 2.40 Å
CCC(C)(C)Br with Cc1ccccc1: 5.0, H···H 2.67 Å
NC(=O)CCCl with C1CCOC1: 8.7, H···O 1.89 Å
CNC(C)=O with OC=O: 14.9, O···H 1.62 Å